# Computed bond strengths (isolated molecules, 298.15 K, from a machine-learned potential, ±0.6 kcal/mol)

## CC(=O)OCNC(=O)COP(=O)(O)O

bond,radicals formed,bond dissociation enthalpy (kcal/mol)
C-C,[CH3] (methyl radical) + O=[C]OCNC(=O)COP(=O)(O)O,96.3
C-O,C[C]=O (acetyl radical) + [O]CNC(=O)COP(=O)(O)O,101.5
C-O,CC([O])=O + [CH2]NC(=O)COP(=O)(O)O,86.5
C-N,[CH2]OC(C)=O + [NH]C(=O)COP(=O)(O)O,101.6
C-N,CC(=O)OC[NH] + O=[C]COP(=O)(O)O,102.8
C-C,CC(=O)OCN[C]=O + [CH2]OP(=O)(O)O,91.3
C-O,[CH2]C(=O)NCOC(C)=O + [O]P(=O)(O)O,91.6
O-P,CC(=O)OCNC(=O)C[O] + O=[P](O)O,114.8
O-P,CC(=O)OCNC(=O)CO[P](=O)O + [OH] (hydroxyl radical),125.4
C-H,[CH2]C(=O)OCNC(=O)COP(=O)(O)O + [H] (hydrogen atom),98.6
C-H,CC(=O)O[CH]NC(=O)COP(=O)(O)O + [H] (hydrogen atom),98.6
N-H,CC(=O)OC[N]C(=O)COP(=O)(O)O + [H] (hydrogen atom),109.9
C-H,CC(=O)OCNC(=O)[CH]OP(=O)(O)O + [H] (hydrogen atom),92.3
O-H,CC(=O)OCNC(=O)COP([O])(=O)O + [H] (hydrogen atom),116.8

## CC(=O)OCNC(=O)COS(=O)(=O)O

bond,radicals formed,bond dissociation enthalpy (kcal/mol)
C-C,[CH3] (methyl radical) + O=[C]OCNC(=O)COS(=O)(=O)O,97.1
C-O,C[C]=O (acetyl radical) + [O]CNC(=O)COS(=O)(=O)O,101.8
C-O,CC([O])=O + [CH2]NC(=O)COS(=O)(=O)O,86.6
C-N,[CH2]OC(C)=O + [NH]C(=O)COS(=O)(=O)O,102.8
C-N,CC(=O)OC[NH] + O=[C]COS(=O)(=O)O,104.3
C-C,CC(=O)OCN[C]=O + [CH2]OS(=O)(=O)O,92.9
C-O,[CH2]C(=O)NCOC(C)=O + [O]S(=O)(=O)O,89.1
O-S,CC(=O)OCNC(=O)C[O] + O=[S](=O)O,87.0
O-S,CC(=O)OCNC(=O)CO[S](=O)=O + [OH] (hydroxyl radical),97.7
C-H,[CH2]C(=O)OCNC(=O)COS(=O)(=O)O + [H] (hydrogen atom),98.7
C-H,CC(=O)O[CH]NC(=O)COS(=O)(=O)O + [H] (hydrogen atom),98.9
N-H,CC(=O)OC[N]C(=O)COS(=O)(=O)O + [H] (hydrogen atom),111.6
C-H,CC(=O)OCNC(=O)[CH]OS(=O)(=O)O + [H] (hydrogen atom),93.2
O-H,CC(=O)OCNC(=O)COS([O])(=O)=O + [H] (hydrogen atom),114.0